Dissociation curves (calculated, isolated molecules, molecules kept rigid in the shapes that they have in contact, zero with the same shapes far apart, machine-learned potential, ±0.1 kcal/mol):

C=C=C[S@@](C)=O and tetrahydrofuran, C1CCOC1, S···C

| distance (Å) | energy (kcal/mol) |
| --- | --- |
| 3.48 | -4.6 |
| 3.68 | -6.4 |
| 3.88 | -6.8 |
| 4.08 | -6.6 |
| 4.28 | -6.0 |
| 4.58 | -5.0 |
| 4.88 | -4.1 |
| 5.38 | -2.8 |
| 5.88 | -1.9 |
| 6.88 | -0.9 |
| 7.88 | -0.5 |
| 9.88 | -0.2 |

ethane, CC and neopentane, CC(C)(C)C, C···C

| distance (Å) | energy (kcal/mol) |
| --- | --- |
| 3.46 | -0.7 |
| 3.66 | -1.3 |
| 3.86 | -1.5 |
| 4.06 | -1.4 |
| 4.26 | -1.2 |
| 4.56 | -0.9 |
| 4.86 | -0.7 |
| 5.36 | -0.4 |
| 5.86 | -0.2 |
| 6.86 | -0.1 |
| 7.86 | 0.0 |
| 9.86 | 0.0 |